# Enthalpies of isomers, calculated (isolated molecules, 298.15 K)

## C17H22FN4PS (±0.3 kcal/mol)

isomer	relative enthalpy (kcal/mol)
CP(C)c1ccc(F)c([C@H](/C=N/[C@H]2CCCSC2)c2nnc[nH]2)c1	0.0
CP(C)c1ccc(F)c([C@H](/C=N\[C@@H]2CCCSC2)c2nnc[nH]2)c1	6.7
CP(C)c1ccc(F)c([C@H](/C=N\[C@H]2CCCSC2)c2nnc[nH]2)c1	6.8

## C12H16ClN5O (±0.8 kcal/mol)

isomer	relative enthalpy (kcal/mol)
C[C@](CCl)(C[C@H](NN)c1cnccn1)c1cnoc1	0.0
Clc1nnncc1/C=N/O/C=C\[C@H]1CCCNCC1	49.2

## C15H27ClN2O2S (±0.3 kcal/mol)

isomer	relative enthalpy (kcal/mol)
CN[C@]1(CCO)CC[C@@](Cl)(NC(=O)[C@@H]2CCC[C@H]2C)SC1	0.0
CN[C@]1(CCO)CC[C@@](Cl)(NC(=O)[C@H]2CCC[C@@H]2C)SC1	2.6
CN[C@]1(CCO)CC[C@](Cl)(NC(=O)[C@H]2CCC[C@@H]2C)SC1	3.0
CN[C@]1(CCO)CC[C@](Cl)(NC(=O)[C@H]2CCC[C@H]2C)SC1	4.3

## C10H14N2O3S2 (±0.3 kcal/mol)

isomer	relative enthalpy (kcal/mol)
CS[C@H]1CCC[C@@H](OC(=O)c2ncon2)SC1	0.0
CS[C@H]1CCC[C@H](OC(=O)c2ncon2)SC1	1.7

## C5H11NO2 (±0.18 kcal/mol)

isomer	relative enthalpy (kcal/mol)
C[C@H]1OCNC[C@@H]1O	0.0
C[C@H]1OCNC[C@H]1O	0.7

## C17H25N5O2 (±0.3 kcal/mol)

isomer	relative enthalpy (kcal/mol)
NC(=O)[C@H]1CNCC[C@]1(N)C(=O)Nc1ccc2c(c1)CCCCN2	0.0
NC(=O)[C@H]1CNCC[C@@]1(N)C(=O)Nc1ccc2c(c1)CCCCN2	3.8